# Bond strengths, computed (gas phase, 298.15 K, machine-learned potential, ±0.5 kcal/mol)

## CC(Cl)CCC(N)=O

bond: radicals formed | bond dissociation enthalpy (kcal/mol)
N-H: CC(Cl)CCC([NH])=O + [H] (hydrogen atom) | 112.5
C-H: [CH2]C(Cl)CCC(N)=O + [H] (hydrogen atom) | 101.8
C-H: CC(Cl)[CH]CC(N)=O + [H] (hydrogen atom) | 100.1
C-N: CC(Cl)CC[C]=O + [NH2] (amino radical) | 99.6
C-H: C[C](Cl)CCC(N)=O + [H] (hydrogen atom) | 97.2
C-H: CC(Cl)C[CH]C(N)=O + [H] (hydrogen atom) | 95.2
C-C: C[CH]Cl + [CH2]CC(N)=O | 89.8
C-C: [CH3] (methyl radical) + NC(=O)CC[CH]Cl | 89.7
C-C: [CH2]CC(C)Cl + N[C]=O | 88.9
C-C: [CH2]C(C)Cl + [CH2]C(N)=O | 87.8
C-Cl: C[CH]CCC(N)=O + [Cl] (chlorine atom) | 87.3

## CC(Cl)CCC1CC1

C-H: CC(Cl)CCC1[CH]C1 + [H] (hydrogen atom) | 108.6
C-H: CC(Cl)CC[C]1CC1 + [H] (hydrogen atom) | 106.1
C-H: [CH2]C(Cl)CCC1CC1 + [H] (hydrogen atom) | 101.5
C-C: [CH2]CC(C)Cl + [CH]1CC1 | 98.9
C-H: CC(Cl)[CH]CC1CC1 + [H] (hydrogen atom) | 98.1
C-H: CC(Cl)C[CH]C1CC1 + [H] (hydrogen atom) | 97.4
C-H: C[C](Cl)CCC1CC1 + [H] (hydrogen atom) | 96.7
C-C: [CH3] (methyl radical) + Cl[CH]CCC1CC1 | 89.0
C-C: C[CH]Cl + [CH2]CC1CC1 | 88.6
C-C: [CH2]C(C)Cl + [CH2]C1CC1 | 86.9
C-Cl: C[CH]CCC1CC1 + [Cl] (chlorine atom) | 86.1

## CC(Cl)CCN(C)C

C-H: [CH2]C(Cl)CCN(C)C + [H] (hydrogen atom) | 102.9
C-H: CC(Cl)[CH]CN(C)C + [H] (hydrogen atom) | 98.0
C-H: C[C](Cl)CCN(C)C + [H] (hydrogen atom) | 96.4
C-H: [CH2]N(C)CCC(C)Cl + [H] (hydrogen atom) | 93.1
C-H: CC(Cl)C[CH]N(C)C + [H] (hydrogen atom) | 92.0
C-C: [CH3] (methyl radical) + CN(C)CC[CH]Cl | 89.2
C-C: C[CH]Cl + [CH2]CN(C)C | 88.5
C-Cl: C[CH]CCN(C)C + [Cl] (chlorine atom) | 86.2
C-C: [CH2]C(C)Cl + [CH2]N(C)C | 81.6
C-N: [CH2]CC(C)Cl + C[N]C | 80.0
C-N: C[N]CCC(C)Cl + [CH3] (methyl radical) | 77.5

## CC(Cl)CCS

C-H: [CH2]C(Cl)CCS + [H] (hydrogen atom) | 101.7
C-H: CC(Cl)[CH]CS + [H] (hydrogen atom) | 98.2
C-H: C[C](Cl)CCS + [H] (hydrogen atom) | 96.5
C-H: CC(Cl)C[CH]S + [H] (hydrogen atom) | 94.9
C-C: [CH3] (methyl radical) + SCC[CH]Cl | 89.2
C-C: C[CH]Cl + [CH2]CS | 87.9
S-H: CC(Cl)CC[S] + [H] (hydrogen atom) | 87.1
C-Cl: C[CH]CCS + [Cl] (chlorine atom) | 86.2
C-C: [CH2]C(C)Cl + [CH2]S | 84.0
C-S: [CH2]CC(C)Cl + [SH] (sulfanyl radical) | 75.5

## CC(Cl)CCS(C)(=O)=O

C-H: [CH2]S(=O)(=O)CCC(C)Cl + [H] (hydrogen atom) | 104.1
C-H: [CH2]C(Cl)CCS(C)(=O)=O + [H] (hydrogen atom) | 101.8
C-H: CC(Cl)C[CH]S(C)(=O)=O + [H] (hydrogen atom) | 100.2
C-H: CC(Cl)[CH]CS(C)(=O)=O + [H] (hydrogen atom) | 98.1
C-H: C[C](Cl)CCS(C)(=O)=O + [H] (hydrogen atom) | 97.0
C-C: [CH2]C(C)Cl + [CH2]S(C)(=O)=O | 93.0
C-C: [CH3] (methyl radical) + CS(=O)(=O)CC[CH]Cl | 89.7
C-C: C[CH]Cl + [CH2]CS(C)(=O)=O | 87.7
C-Cl: C[CH]CCS(C)(=O)=O + [Cl] (chlorine atom) | 86.2
C-S: [CH2]CC(C)Cl + C[S](=O)=O | 72.6
C-S: CC(Cl)CC[S](=O)=O + [CH3] (methyl radical) | 71.9

## CC(F)CCBr

C-F: C[CH]CCBr + [F] (fluorine atom) | 115.6
C-H: [CH2]C(F)CCBr + [H] (hydrogen atom) | 103.2
C-H: CC(F)C[CH]Br + [H] (hydrogen atom) | 99.2
C-H: C[C](F)CCBr + [H] (hydrogen atom) | 99.0
C-H: CC(F)[CH]CBr + [H] (hydrogen atom) | 98.1
C-C: [CH3] (methyl radical) + F[CH]CCBr | 93.2
C-C: [CH2]C(C)F + [CH2]Br | 91.4
C-C: C[CH]F + [CH2]CBr | 89.4
C-Br: [CH2]CC(C)F + [Br] (bromine atom) | 71.5